Interaction energies, computed (gas phase, molecules kept rigid in the shapes that they have in contact, zero with the same shapes far apart, ±0.004 eV)

CC(=O)NC=O and fluorobenzene, Fc1ccccc1, O···C:

| distance (Å) | interaction energy (eV) |
| --- | --- |
| 2.93 | -0.160 |
| 3.13 | -0.240 |
| 3.33 | -0.258 |
| 3.53 | -0.247 |
| 3.73 | -0.222 |
| 4.03 | -0.180 |
| 4.33 | -0.142 |
| 4.83 | -0.094 |
| 5.33 | -0.063 |
| 6.33 | -0.030 |
| 7.33 | -0.016 |
| 9.33 | -0.006 |

CO[C@@H](O)CBr and trimethylamine, CN(C)C, H···N:

| distance (Å) | interaction energy (eV) |
| --- | --- |
| 1.42 | -0.159 |
| 1.62 | -0.449 |
| 1.82 | -0.512 |
| 2.02 | -0.478 |
| 2.22 | -0.412 |
| 2.52 | -0.308 |
| 2.82 | -0.222 |
| 3.32 | -0.128 |
| 3.82 | -0.077 |
| 4.82 | -0.032 |
| 5.82 | -0.015 |
| 7.82 | -0.005 |

C=C(C)C#[N+][O-] and methanethiol, CS, N···S:

| distance (Å) | interaction energy (eV) |
| --- | --- |
| 3.04 | -0.108 |
| 3.24 | -0.182 |
| 3.44 | -0.199 |
| 3.64 | -0.189 |
| 3.84 | -0.169 |
| 4.14 | -0.135 |
| 4.44 | -0.105 |
| 4.94 | -0.069 |
| 5.44 | -0.045 |
| 6.44 | -0.021 |
| 7.44 | -0.011 |
| 9.44 | -0.004 |

nitromethane, C[N+](=O)[O-] and fluorine, FF, O···F:

| distance (Å) | interaction energy (eV) |
| --- | --- |
| 2.29 | -0.007 |
| 2.49 | -0.052 |
| 2.69 | -0.061 |
| 2.89 | -0.057 |
| 3.09 | -0.048 |
| 3.39 | -0.035 |
| 3.69 | -0.024 |
| 4.19 | -0.013 |
| 4.69 | -0.007 |
| 5.69 | -0.001 |
| 6.69 | -0.001 |
| 8.69 | 0.000 |

pyridinium, c1cc[nH+]cc1 and N-methylacetamide, CNC(C)=O, H···O:

| distance (Å) | interaction energy (eV) |
| --- | --- |
| 1.15 | -0.634 |
| 1.35 | -1.191 |
| 1.55 | -1.306 |
| 1.75 | -1.245 |
| 1.95 | -1.122 |
| 2.25 | -0.925 |
| 2.55 | -0.756 |
| 3.05 | -0.555 |
| 3.55 | -0.424 |
| 4.55 | -0.274 |
| 5.55 | -0.193 |
| 7.55 | -0.111 |

CC(=O)C(N)=O and N-methylacetamide, CNC(C)=O, H···O:

| distance (Å) | interaction energy (eV) |
| --- | --- |
| 1.40 | -0.232 |
| 1.60 | -0.621 |
| 1.80 | -0.704 |
| 2.00 | -0.660 |
| 2.20 | -0.573 |
| 2.50 | -0.436 |
| 2.80 | -0.324 |
| 3.30 | -0.199 |
| 3.80 | -0.128 |
| 4.80 | -0.060 |
| 5.80 | -0.033 |
| 7.80 | -0.013 |